# Rocket cut from silver, Ag48, heated, 1.5 ps at each temperature, calculated

| temperature (K) | bonds left from before heating | pieces | outcome |
| --- | --- | --- | --- |
| 300 | 100% | 1 | bends but holds |
| 700 | 98% | 1 | bends but holds |
| 1100 | 81% | 1 | rearranges |
| 1600 | 64% | 1 | loses its order |
| 2200 | 42% | 1 | loses its order |

Relaxed (Å):
Ag -1.68 -1.29 -3.43
Ag -0.07 3.71 -1.53
Ag -1.85 -3.93 -4.17
Ag -2.04 -3.35 -1.51
Ag -2.18 -2.74 1.18
Ag -2.28 -2.12 3.95
Ag -2.21 -1.36 6.69
Ag -1.97 -0.55 9.34
Ag -1.04 -0.86 -0.75
Ag -1.70 -0.20 2.05
Ag -1.99 0.55 4.74
Ag -2.00 1.38 7.43
Ag -1.09 1.28 -2.58
Ag -0.89 1.77 0.22
Ag -0.06 4.31 1.21
Ag -0.45 6.20 -0.63
Ag 0.28 -3.25 0.05
Ag 0.19 -2.56 2.67
Ag 0.01 -2.51 5.48
Ag -0.06 -2.28 8.32
Ag 0.10 -1.23 10.91
Ag 0.92 -0.26 1.13
Ag 0.60 -0.10 3.94
Ag 0.33 0.03 6.67
Ag 0.33 1.07 9.31
Ag 1.35 1.38 -1.37
Ag -0.55 2.21 2.89
Ag -0.43 2.68 5.57
Ag -0.37 3.48 8.18
Ag 2.77 -2.32 1.26
Ag 2.53 -2.15 4.11
Ag 2.35 -2.16 6.89
Ag 2.34 -2.20 9.65
Ag 1.83 -1.37 -1.25
Ag 3.18 0.22 2.80
Ag 2.96 0.22 5.58
Ag 2.81 0.16 8.35
Ag 2.37 0.26 11.04
Ag 1.83 2.32 1.37
Ag 1.96 2.42 4.17
Ag 1.86 2.35 7.04
Ag 2.62 -3.97 -1.25
Ag 0.38 -3.13 -2.84
Ag 3.51 0.39 0.12
Ag 2.98 -2.36 -3.54
Ag 0.91 -0.36 -3.65
Ag 4.52 -1.94 -1.11
Ag 3.53 0.24 -2.71